Geometry, calculated (isolated molecules, Å, at the energy minimum)

CO[C@H]1C[C@@H](C(=O)c2snnc2S(=O)(=O)NC(=O)O)S[C@H](NN)N1, C9H14N6O6S3

Rotational constants (GHz): 0.292, 0.161, 0.135

38
CO[C@H]1C[C@@H](C(=O)c2snnc2S(=O)(=O)NC(=O)O)S[C@H](NN)N1
C 1.19 -2.91 -3.01
O 1.76 -2.35 -1.84
C 2.06 -0.97 -1.97
C 0.84 -0.08 -1.83
C 0.09 -0.20 -0.50
C -1.13 -1.09 -0.59
O -1.48 -1.70 -1.56
C -1.95 -1.20 0.68
S -1.87 -2.52 1.72
N -3.03 -1.90 2.77
N -3.47 -0.76 2.36
C -2.89 -0.35 1.20
S -3.43 1.16 0.48
O -2.60 1.39 -0.64
O -4.85 1.16 0.40
N -3.11 2.28 1.65
C -1.85 2.56 2.12
O -0.84 2.04 1.73
O -1.92 3.49 3.08
S 1.09 -0.88 0.88
C 2.67 -0.18 0.30
N 2.57 1.26 0.26
N 2.43 1.89 1.52
N 3.09 -0.64 -1.00
H 0.20 -2.51 -3.22
H 1.84 -2.73 -3.88
H 1.12 -3.98 -2.85
H 2.49 -0.82 -2.97
H 1.16 0.95 -1.95
H 0.15 -0.33 -2.64
H -0.26 0.78 -0.18
H -3.92 2.63 2.15
H -1.02 3.66 3.37
H 3.39 -0.54 1.04
H 3.41 1.61 -0.18
H 2.93 1.37 2.24
H 1.44 1.85 1.76
H 3.70 -1.44 -0.91

CO[C@H]1C[C@@H](C(=O)c2snnc2S(=O)(=O)NC(=O)O)S[C@@H](NN)N1, C9H14N6O6S3

Rotational constants (GHz): 0.379, 0.110, 0.103

38
CO[C@H]1C[C@@H](C(=O)c2snnc2S(=O)(=O)NC(=O)O)S[C@@H](NN)N1
C 2.79 2.51 -2.91
O 1.87 1.55 -2.43
C 1.42 1.81 -1.14
C 0.26 0.87 -0.88
C -0.41 1.13 0.47
C -1.42 0.05 0.76
O -2.59 0.29 0.98
C -0.97 -1.38 0.74
S 0.39 -2.04 1.51
N 0.02 -3.60 1.02
N -1.05 -3.65 0.31
C -1.62 -2.43 0.14
S -3.06 -2.27 -0.88
O -2.88 -1.09 -1.64
O -3.29 -3.54 -1.49
N -4.29 -2.01 0.15
C -5.02 -2.97 0.90
O -5.65 -2.61 1.86
O -4.98 -4.22 0.47
S 0.73 1.13 1.89
C 2.15 2.06 1.15
N 3.22 1.92 2.10
N 3.86 0.65 1.96
N 2.50 1.65 -0.18
H 3.69 2.55 -2.30
H 2.33 3.51 -2.93
H 3.05 2.22 -3.92
H 1.08 2.86 -1.06
H -0.49 0.98 -1.67
H 0.65 -0.15 -0.93
H -0.96 2.07 0.45
H -4.25 -1.10 0.59
H -4.44 -4.28 -0.34
H 1.86 3.11 1.13
H 3.88 2.68 1.97
H 4.14 0.35 2.88
H 4.69 0.73 1.39
H 2.77 0.67 -0.15

N=C(CCO)OCB(O)O, C4H10BNO4

Rotational constants (GHz): 2.184, 0.895, 0.749

20
N=C(CCO)OCB(O)O
N 1.15 1.08 0.79
C 0.13 0.36 1.04
C -1.27 0.83 1.35
C -1.93 1.34 0.08
O -1.91 0.28 -0.88
O 0.18 -0.97 0.98
C 1.42 -1.52 0.48
B 1.58 -1.29 -1.08
O 2.77 -1.64 -1.64
O 0.58 -0.83 -1.88
H 0.92 2.06 0.89
H -1.23 1.65 2.07
H -1.84 0.01 1.76
H -1.39 2.20 -0.31
H -2.96 1.63 0.29
H -2.34 0.58 -1.68
H 1.35 -2.59 0.70
H 2.26 -1.11 1.03
H 2.77 -1.49 -2.59
H -0.23 -0.57 -1.41

CC(=O)N/C=C/CC(F)F, C6H9F2NO

Rotational constants (GHz): 4.203, 0.403, 0.380

19
CC(=O)N/C=C/CC(F)F
C -2.22 -1.15 -2.82
C -1.99 -0.48 -1.49
O -2.87 0.11 -0.89
N -0.72 -0.60 -0.99
C -0.34 -0.06 0.24
C 0.88 -0.17 0.75
C 1.25 0.42 2.08
C 2.32 1.47 1.94
F 2.65 1.96 3.17
F 3.44 0.93 1.41
H -2.78 -2.07 -2.65
H -2.83 -0.49 -3.44
H -1.30 -1.39 -3.34
H -0.03 -1.09 -1.54
H -1.16 0.44 0.74
H 1.66 -0.69 0.21
H 1.64 -0.34 2.76
H 0.38 0.88 2.55
H 2.02 2.32 1.32